Isomers of C6H13N3O (calculated, isolated molecules, 298.15 K, ±0.2 kcal/mol)

isomer: enthalpy above the lowest of these (kcal/mol)
CC(=O)N[N@]1C[C@H]1N(C)C: 0.9
CC(=O)N[N@]1C[C@@H]1N(C)C: 0.0